Calculated electron affinities of radicals (gas phase, 298.15 K, machine-learned potential, ±0.02 eV)

radical	anion	electron affinity (eV)
CC(C)(C)C(CO)CC[NH]	CC(C)(C)C(CO)CC[NH-]	0.790
N#CC1CCCC1C[NH]	N#CC1CCCC1C[NH-]	1.320
COC(=O)[C]1CC(C(F)(F)F)CO1	COC(=O)[C-]1CC(C(F)(F)F)CO1	1.343
N#C[C]1CCCC1CN	N#C[C-]1CCCC1CN	1.393
CC(C)(C)C(C[O])CCN	CC(C)(C)C(C[O-])CCN	2.179
[CH2]C(=O)c1ccccc1C=O	[CH2-]C(=O)c1ccccc1C=O	2.467
CC(=O)O[CH]C(=O)CC(O)CO	CC(=O)O[CH-]C(=O)CC(O)CO	2.606
CC(=O)OCC(=O)[CH]C(O)CO	CC(=O)OCC(=O)[CH-]C(O)CO	2.754
[CH2]C(=O)OCC(=O)CC(O)CO	[CH2-]C(=O)OCC(=O)CC(O)CO	2.772
CC(=O)OCC(=O)CC(O)C[O]	CC(=O)OCC(=O)CC(O)C[O-]	2.929
CC(=O)OCC(=O)CC([O])CO	CC(=O)OCC(=O)CC([O-])CO	3.063